# Calculated conformers (isolated molecules, atoms numbered as in the SMILES, hydrogens last, ±0.4 kJ/mol)

## C=C(C)C/C(=N\O)C(C)=O

conformer	shape	energy above the lowest (kJ/mol)
1	C1-C2-C4-C5 105°; C2-C4-C5-N6 96°; C5-N6-O7-H18 178°; C4-C5-C8-C9 172°	0.00
2	C1-C2-C4-C5 -10°; C2-C4-C5-N6 89°; C5-N6-O7-H18 179°; C4-C5-C8-C9 176°	0.65
3	C1-C2-C4-C5 116°; C2-C4-C5-N6 -84°; C5-N6-O7-H18 -179°; C4-C5-C8-C9 -180°	0.90

## C=C(C)C/C(=N/O)C(F)(F)F

conformer	shape	energy above the lowest (kJ/mol)
1	C1-C2-C4-C5 117°; C2-C4-C5-N6 104°; C5-N6-O7-H19 -180°; C4-C5-C8-F9 112°	0.00
2	C1-C2-C4-C5 -18°; C2-C4-C5-N6 106°; C5-N6-O7-H19 -180°; C4-C5-C8-F9 -121°	0.27
3	C1-C2-C4-C5 111°; C2-C4-C5-N6 -9°; C5-N6-O7-H19 180°; C4-C5-C8-F9 118°	4.40
4	C1-C2-C4-C5 -116°; C2-C4-C5-N6 92°; C5-N6-O7-H19 -180°; C4-C5-C8-F9 -121°	5.67

## C=C(C)C/C(=N/O)C(F)F

conformer	shape	energy above the lowest (kJ/mol)
1	C1-C2-C4-C5 119°; C2-C4-C5-N6 113°; C5-N6-O7-H18 -179°; C4-C5-C8-F9 -31°	0.00
2	C1-C2-C4-C5 114°; C2-C4-C5-N6 -16°; C5-N6-O7-H18 179°; C4-C5-C8-F9 44°	3.41
3	C1-C2-C4-C5 -20°; C2-C4-C5-N6 99°; C5-N6-O7-H18 179°; C4-C5-C8-F9 18°	3.76
4	C1-C2-C4-C5 90°; C2-C4-C5-N6 -108°; C5-N6-O7-H18 178°; C4-C5-C8-F9 31°	6.08